Calculated positions (Å), a relaxed molecule. Atoms in the order of the SMILES, hydrogens last

**CC[C@@H]1O[C@@H]1c1ccc(C(F)(F)F)cc1**

C1: at (0.768, 3.078, -0.371)
C2: at (1.810, 2.007, -0.077)
C3: at (1.751, 1.590, 1.361)
O4: at (2.375, 0.357, 1.731)
C5: at (0.954, 0.444, 1.831)
C6: at (0.153, -0.404, 0.912)
C7: at (0.762, -1.274, 0.013)
C8: at (-0.010, -2.051, -0.843)
C9: at (-1.395, -1.956, -0.802)
C10: at (-2.250, -2.804, -1.694)
F11: at (-1.554, -3.342, -2.700)
F12: at (-3.251, -2.098, -2.235)
F13: at (-2.816, -3.817, -1.022)
C14: at (-2.015, -1.096, 0.102)
C15: at (-1.241, -0.328, 0.956)
H16: at (0.913, 3.953, 0.263)
H17: at (0.825, 3.405, -1.407)
H18: at (-0.238, 2.698, -0.193)
H19: at (2.812, 2.383, -0.290)
H20: at (1.651, 1.137, -0.713)
H21: at (1.918, 2.388, 2.081)
H22: at (0.585, 0.482, 2.851)
H23: at (1.840, -1.339, -0.005)
H24: at (0.463, -2.726, -1.541)
H25: at (-3.092, -1.029, 0.132)
H26: at (-1.719, 0.339, 1.662)